Computed bond strengths (isolated molecules, 298.15 K, ±0.02 eV):

COC(=O)c1cccc2cc(OC(C)=O)[nH]c12

bond	radicals formed	bond dissociation enthalpy (eV)
C-O	COC(=O)c1cccc2cc([O])[nH]c12 + acetyl radical (C[C]=O)	2.576
C-O	methyl radical ([CH3]) + CC(=O)Oc1cc2cccc(C([O])=O)c2[nH]1	3.869
C-C	COC(=O)c1cccc2cc(O[C]=O)[nH]c12 + methyl radical ([CH3])	4.101
N-H	COC(=O)c1cccc2c1[N]C(OC(C)=O)=C2 + hydrogen atom ([H])	4.197
C-H	[CH2]C(=O)Oc1cc2cccc(C(=O)OC)c2[nH]1 + hydrogen atom ([H])	4.248
C-H	[CH2]OC(=O)c1cccc2cc(OC(C)=O)[nH]c12 + hydrogen atom ([H])	4.301
C-O	methoxy radical (C[O]) + CC(=O)Oc1cc2cccc([C]=O)c2[nH]1	4.388
C-O	COC(=O)c1cccc2c[c][nH]c12 + CC([O])=O	4.578
C-C	CO[C]=O + CC(=O)Oc1cc2ccc[c]c2[nH]1	4.884
C-H	COC(=O)c1cc[c]c2cc(OC(C)=O)[nH]c12 + hydrogen atom ([H])	4.908
C-H	COC(=O)c1c[c]cc2cc(OC(C)=O)[nH]c12 + hydrogen atom ([H])	4.913
C-H	COC(=O)c1[c]ccc2cc(OC(C)=O)[nH]c12 + hydrogen atom ([H])	4.950
C-H	COC(=O)c1cccc2[c]c(OC(C)=O)[nH]c12 + hydrogen atom ([H])	5.238

NC(=O)c1ccc(Br)nc1

bond	radicals formed	bond dissociation enthalpy (eV)
C-Br	NC(=O)c1cc[c]nc1 + bromine atom ([Br])	3.367
C-N	amino radical ([NH2]) + O=[C]c1ccc(Br)nc1	4.295
C-C	N[C]=O + Brc1cc[c]cn1	4.392
C-H	NC(=O)c1[c]nc(Br)cc1 + hydrogen atom ([H])	4.588
N-H	[NH]C(=O)c1ccc(Br)nc1 + hydrogen atom ([H])	4.818
C-H	NC(=O)c1[c]cc(Br)nc1 + hydrogen atom ([H])	4.829
C-H	NC(=O)c1c[c]c(Br)nc1 + hydrogen atom ([H])	4.968

N=C(O)CCO

bond	radicals formed	bond dissociation enthalpy (eV)
C-C	[CH2]C(=N)O + [CH2]O	3.501
C-H	N=C(O)[CH]CO + hydrogen atom ([H])	4.052
C-H	N=C(O)C[CH]O + hydrogen atom ([H])	4.100
C-O	[CH2]CC(=N)O + hydroxyl radical ([OH])	4.101
C-C	N=[C]O + [CH2]CO	4.166
N-H	[N]=C(O)CCO + hydrogen atom ([H])	4.301
O-H	N=C([O])CCO + hydrogen atom ([H])	4.346
C-O	N=[C]CCO + hydroxyl radical ([OH])	4.587
O-H	N=C(O)CC[O] + hydrogen atom ([H])	4.612

CCc1cccc(CCS)c1

bond	radicals formed	bond dissociation enthalpy (eV)
C-C	[CH2]c1cccc(CC)c1 + [CH2]S	3.130
C-S	[CH2]Cc1cccc(CC)c1 + sulfanyl radical ([SH])	3.294
C-C	methyl radical ([CH3]) + [CH2]c1cccc(CCS)c1	3.362
C-H	C[CH]c1cccc(CCS)c1 + hydrogen atom ([H])	3.790
S-H	CCc1cccc(CC[S])c1 + hydrogen atom ([H])	3.805
C-H	CCc1cccc([CH]CS)c1 + hydrogen atom ([H])	3.811
C-H	CCc1cccc(C[CH]S)c1 + hydrogen atom ([H])	4.070
C-H	[CH2]Cc1cccc(CCS)c1 + hydrogen atom ([H])	4.416
C-C	ethyl radical ([CH2]C) + SCCc1c[c]ccc1	4.433
C-C	CCc1c[c]ccc1 + [CH2]CS	4.448
C-H	CCc1[c]c(CCS)ccc1 + hydrogen atom ([H])	4.869
C-H	CCc1c[c]cc(CCS)c1 + hydrogen atom ([H])	4.871
C-H	CCc1cc[c]c(CCS)c1 + hydrogen atom ([H])	4.883
C-H	CCc1[c]ccc(CCS)c1 + hydrogen atom ([H])	4.888

CS(=O)C(Cl)C[Si](C)(C)C

bond	radicals formed	bond dissociation enthalpy (eV)
C-S	C[S]=O + C[Si](C)(C)C[CH]Cl	2.154
C-S	methyl radical ([CH3]) + C[Si](C)(C)CC(Cl)[S]=O	2.400
C-Cl	CS(=O)[CH]C[Si](C)(C)C + chlorine atom ([Cl])	3.483
C-C	CS(=O)[CH]Cl + [CH2][Si](C)(C)C	3.818
C-Si	[CH2]C(Cl)S(C)=O + C[Si](C)C	3.965
C-H	CS(=O)[C](Cl)C[Si](C)(C)C + hydrogen atom ([H])	4.018
C-Si	C[Si](C)CC(Cl)S(C)=O + methyl radical ([CH3])	4.047
C-H	CS(=O)C(Cl)[CH][Si](C)(C)C + hydrogen atom ([H])	4.141
C-H	[CH2][Si](C)(C)CC(Cl)S(C)=O + hydrogen atom ([H])	4.392
C-H	[CH2]S(=O)C(Cl)C[Si](C)(C)C + hydrogen atom ([H])	4.403

CCN1CCOC(SC)C1

bond	radicals formed	bond dissociation enthalpy (eV)
C-S	CCN1C[CH]OCC1 + C[S]	3.111
C-S	CCN1CCOC([S])C1 + methyl radical ([CH3])	3.204
C-N	ethyl radical ([CH2]C) + CSC1C[N]CCO1	3.490
C-C	methyl radical ([CH3]) + [CH2]N1CCOC(SC)C1	3.581
C-H	CCN1[CH]C(SC)OCC1 + hydrogen atom ([H])	3.941
C-H	C[CH]N1CCOC(SC)C1 + hydrogen atom ([H])	4.011
C-H	CCN1CCO[C](SC)C1 + hydrogen atom ([H])	4.031
C-H	CCN1[CH]COC(SC)C1 + hydrogen atom ([H])	4.056
C-H	[CH2]SC1CN(CC)CCO1 + hydrogen atom ([H])	4.132
C-H	CCN1C[CH]OC(SC)C1 + hydrogen atom ([H])	4.237
C-H	[CH2]CN1CCOC(SC)C1 + hydrogen atom ([H])	4.402